Reaction enthalpies from bond strengths, calculated (isolated molecules, 298.15 K, bond dissociation enthalpies in kcal/mol, from a machine-learned potential, ±0.5 kcal/mol)

CSCC(=S)OCBr + chloromethane, CCl -> dimethyl sulfide, CSC + S=C(CCl)OCBr; broken S-C in CSCC(=S)OCBr 61.1, C-Cl in chloromethane, CCl 83.6; formed S-C in dimethyl sulfide, CSC 72.8, C-Cl in S=C(CCl)OCBr 68.6; ΔH 144.7 - 141.4 = 3.3 kcal/mol